**Enthalpies of homolysis, computed (gas phase, 298.15 K, ±0.5 kcal/mol)**

O=P(O)(O)OP(=O)(O)OCc1ccco1

bond: radicals formed | enthalpy of homolysis (kcal/mol)
O-P: O=[P](OCc1ccco1)OP(=O)(O)O + [OH] | 128.0
O-P: O=[P](O)OP(=O)(O)OCc1ccco1 + [OH] | 127.1
O-P: O=[P](O)O + [O]P(=O)(O)OCc1ccco1 | 125.1
O-P: [O]P(=O)(O)O + O=[P](O)OCc1ccco1 | 124.0
O-H: [O]P(=O)(OCc1ccco1)OP(=O)(O)O + [H] | 121.2
C-H: O=P(O)(O)OP(=O)(O)OCc1cc[c]o1 + [H] | 121.0
C-H: O=P(O)(O)OP(=O)(O)OCc1[c]cco1 + [H] | 120.9
C-H: O=P(O)(O)OP(=O)(O)OCc1c[c]co1 + [H] | 120.8
O-H: [O]P(=O)(O)OP(=O)(O)OCc1ccco1 + [H] | 118.7
O-P: O=[P](O)OP(=O)(O)O + [O]Cc1ccco1 | 118.4
C-C: [CH2]OP(=O)(O)OP(=O)(O)O + [c]1ccco1 | 115.3
C-H: O=P(O)(O)OP(=O)(O)O[CH]c1ccco1 + [H] | 85.6
C-O: [O]P(=O)(O)OP(=O)(O)O + [CH2]c1ccco1 | 81.6

O=P(O)(O)OP(=O)(O)OCc1cccs1

O-P: O=[P](OCc1cccs1)OP(=O)(O)O + [OH] | 128.2
O-P: O=[P](O)OP(=O)(O)OCc1cccs1 + [OH] | 127.6
O-P: O=[P](O)O + [O]P(=O)(O)OCc1cccs1 | 125.3
O-P: [O]P(=O)(O)O + O=[P](O)OCc1cccs1 | 124.5
O-H: [O]P(=O)(OCc1cccs1)OP(=O)(O)O + [H] | 123.2
O-P: O=[P](O)OP(=O)(O)O + [O]Cc1cccs1 | 119.3
O-H: [O]P(=O)(O)OP(=O)(O)OCc1cccs1 + [H] | 119.3
C-H: O=P(O)(O)OP(=O)(O)OCc1cc[c]s1 + [H] | 117.8
C-H: O=P(O)(O)OP(=O)(O)OCc1[c]ccs1 + [H] | 116.5
C-H: O=P(O)(O)OP(=O)(O)OCc1c[c]cs1 + [H] | 116.1
C-C: [CH2]OP(=O)(O)OP(=O)(O)O + [c]1cccs1 | 112.4
C-H: O=P(O)(O)OP(=O)(O)O[CH]c1cccs1 + [H] | 89.1
C-O: [O]P(=O)(O)OP(=O)(O)O + [CH2]c1cccs1 | 83.4

O=[N+]([O-])COP(=O)(O)OP(=O)(O)O

O-P: O=[N+]([O-])CO[P](=O)OP(=O)(O)O + [OH] | 130.7
O-P: O=[N+]([O-])COP(=O)(O)O[P](=O)O + [OH] | 126.8
O-P: [O]P(=O)(O)OC[N+](=O)[O-] + O=[P](O)O | 126.3
O-P: O=[N+]([O-])CO[P](=O)O + [O]P(=O)(O)O | 125.2
O-H: [O]P(=O)(OC[N+](=O)[O-])OP(=O)(O)O + [H] | 124.7
O-H: [O]P(=O)(O)OP(=O)(O)OC[N+](=O)[O-] + [H] | 120.1
O-P: [O]C[N+](=O)[O-] + O=[P](O)OP(=O)(O)O | 117.3
C-O: [CH2][N+](=O)[O-] + [O]P(=O)(O)OP(=O)(O)O | 97.1
C-H: O=[N+]([O-])[CH]OP(=O)(O)OP(=O)(O)O + [H] | 95.7
C-N: O=[N+][O-] + [CH2]OP(=O)(O)OP(=O)(O)O | 64.4

C=CCCOP(=O)(OC)OC

O-P: C=CCC[O] + CO[P](=O)OC | 113.5
O-P: C=CCCO[P](=O)OC + C[O] | 113.4
C-H: [CH]=CCCOP(=O)(OC)OC + [H] | 111.5
C-H: C=[C]CCOP(=O)(OC)OC + [H] | 108.1
C-C: [CH]=C + [CH2]COP(=O)(OC)OC | 102.2
C-H: [CH2]OP(=O)(OC)OCCC=C + [H] | 100.5
C-H: C=CC[CH]OP(=O)(OC)OC + [H] | 99.5
C-O: [CH2]CC=C + COP([O])(=O)OC | 93.0
C-O: C=CCCOP([O])(=O)OC + [CH3] | 91.5
C-H: C=C[CH]COP(=O)(OC)OC + [H] | 88.1
C-C: [CH2]C=C + [CH2]OP(=O)(OC)OC | 76.3

C=CCOP(=O)(OC)OC

O-P: C=CC[O] + CO[P](=O)OC | 113.2
O-P: C=CCO[P](=O)OC + C[O] | 112.7
C-H: [CH]=CCOP(=O)(OC)OC + [H] | 111.9
C-H: C=[C]COP(=O)(OC)OC + [H] | 109.9
C-C: [CH]=C + [CH2]OP(=O)(OC)OC | 100.4
C-H: [CH2]OP(=O)(OC)OCC=C + [H] | 99.8
C-O: C=CCOP([O])(=O)OC + [CH3] | 90.1
C-H: C=C[CH]OP(=O)(OC)OC + [H] | 83.3
C-O: [CH2]C=C + COP([O])(=O)OC | 76.7

CCCOP(=O)(OC)OC

O-P: CCC[O] + CO[P](=O)OC | 113.1
O-P: CCCO[P](=O)OC + C[O] | 112.9
C-H: [CH2]CCOP(=O)(OC)OC + [H] | 101.8
C-H: C[CH]COP(=O)(OC)OC + [H] | 99.7
C-H: [CH2]OP(=O)(OC)OCCC + [H] | 99.7
C-H: CC[CH]OP(=O)(OC)OC + [H] | 98.4
C-O: [CH2]CC + COP([O])(=O)OC | 92.6
C-O: CCCOP([O])(=O)OC + [CH3] | 91.4
C-C: [CH3] + [CH2]COP(=O)(OC)OC | 91.3
C-C: [CH2]C + [CH2]OP(=O)(OC)OC | 90.2

COC(=O)COP(=O)(OC)OC

O-P: COC(=O)C[O] + CO[P](=O)OC | 114.9
O-P: COC(=O)CO[P](=O)OC + C[O] | 113.1
C-O: C[O] + COP(=O)(OC)OC[C]=O | 100.8
C-H: [CH2]OP(=O)(OC)OCC(=O)OC + [H] | 100.0
C-H: [CH2]OC(=O)COP(=O)(OC)OC + [H] | 100.0
C-H: COC(=O)[CH]OP(=O)(OC)OC + [H] | 93.7
C-O: COC(=O)COP([O])(=O)OC + [CH3] | 92.3
C-C: CO[C]=O + [CH2]OP(=O)(OC)OC | 91.9
C-O: [CH3] + COP(=O)(OC)OCC([O])=O | 90.8
C-O: [CH2]C(=O)OC + COP([O])(=O)OC | 86.0

COCOP(=O)(OC)OC

O-P: COCO[P](=O)OC + C[O] | 113.1
O-P: COC[O] + CO[P](=O)OC | 111.3
C-H: [CH2]OP(=O)(OC)OCOC + [H] | 100.1
C-H: CO[CH]OP(=O)(OC)OC + [H] | 98.6
C-H: [CH2]OCOP(=O)(OC)OC + [H] | 97.6
C-O: [CH2]OC + COP([O])(=O)OC | 94.0
C-O: C[O] + [CH2]OP(=O)(OC)OC | 91.4
C-O: COCOP([O])(=O)OC + [CH3] | 90.8
C-O: [CH3] + COP(=O)(OC)OC[O] | 83.2